Conformers of C=C(C)/C=C(/Oc1ccccc1)C1CC1, computed (isolated molecules, atoms numbered as in the SMILES, hydrogens last, machine-learned potential, ±0.1 kcal/mol)

conformer	shape	relative energy (kcal/mol)
1	C1-C2-C4-C5 -180°; C4-C5-O6-C7 11°; C5-O6-C7-C8 -104°; C4-C5-C13-C14 -140°	0.00
2	C1-C2-C4-C5 -177°; C4-C5-O6-C7 -82°; C5-O6-C7-C8 -3°; C4-C5-C13-C14 151°	0.11
3	C1-C2-C4-C5 -36°; C4-C5-O6-C7 -134°; C5-O6-C7-C8 -149°; C4-C5-C13-C14 -56°	1.48